Heats of reaction (computed, isolated molecules, 298.15 K, from a machine-learned potential, ±3 kJ/mol):

reaction	type	heat of reaction (kJ/mol)
CCC1C=C1P(C)C + ClCl → CC(Cl)C1C=C1P(C)C + Cl	chlorination of a saturated carbon	-139
CCC1C=C1P(C)C + Cl → CCC1C(Cl)C1P(C)C	addition of hydrogen chloride to the C=C bond	-146
CC(C)(C)CNS(=O)(=O)CS + ClCl → CC(C)(C)C(Cl)NS(=O)(=O)CS + Cl	chlorination of a saturated carbon	-136
CC(C)(C)CNS(=O)(=O)CS + C → CC + CC(C)CNS(=O)(=O)CS	exchange of groups with methane	23
CSc1cccc(N(C)C)c1 + ClCl → CSc1cccc(N(C)CCl)c1 + Cl	chlorination of a saturated carbon	-138
CSc1cccc(N(C)C)c1 + O[N+](=O)[O-] → CSc1cc(N(C)C)ccc1[N+](=O)[O-] + O	nitration of the aromatic ring with nitric acid	-117
C#Cc1cc([N+](=O)[O-])oc1CN + [H][H] → C=Cc1cc([N+](=O)[O-])oc1CN	hydrogenation of the C#C bond to C=C	-175
C#Cc1cc([N+](=O)[O-])oc1CN + ClCl → C#Cc1c(CN)oc([N+](=O)[O-])c1Cl + Cl	chlorination of the aromatic ring	-96
NC(=O)CCCCCC1CC1 + C → CC1CC1 + CCCCCC(N)=O	exchange of groups with methane	12
NC(=O)CCCCCC1CC1 + O → N + O=C(O)CCCCCC1CC1	hydrolysis of the C(=O)-N bond	2
CNc1cccc(SC)c1 + O[N+](=O)[O-] → CNc1ccc([N+](=O)[O-])c(SC)c1 + O	nitration of the aromatic ring with nitric acid	-116
CNc1cccc(SC)c1 + ClCl → CNc1ccc(Cl)c(SC)c1 + Cl	chlorination of the aromatic ring	-119